# Calculated geometry (gas phase, Å, at the energy minimum)

## C=C/C=C/C(=O)COC(C)=O, C8H10O3

Rotational constants (GHz): 3.717, 0.410, 0.402

21
C=C/C=C/C(=O)COC(C)=O
C -1.39 -0.35 3.39
H -2.74 -0.55 5.01
H -0.54 -0.71 3.96
C -2.59 -0.27 3.98
H -2.01 0.39 1.44
C 0.18 0.35 -0.01
H 2.26 0.86 -0.02
C 1.07 0.27 -4.17
H 0.74 -0.49 -4.86
O 1.66 0.60 -1.92
C -1.16 0.03 2.01
H -3.45 0.09 3.43
H 2.05 0.65 -4.45
H 0.37 1.11 -4.18
C 0.03 -0.05 1.40
C 1.11 -0.29 -2.78
H 0.90 -0.41 1.93
O 0.73 -1.38 -2.45
H 1.92 -0.83 -0.44
O -0.72 0.78 -0.69
C 1.59 0.20 -0.57

## CC(=O)[C@H](O)C(=O)OCN, C5H9NO4

Rotational constants (GHz): 2.160, 0.797, 0.716

19
CC(=O)[C@H](O)C(=O)OCN
H -0.52 3.32 -1.25
C 0.10 0.43 -1.40
H 2.05 -1.58 1.49
C -0.88 2.65 -0.46
H -0.10 2.61 0.30
C -1.12 1.30 -1.06
H 0.81 -3.59 1.24
O 0.38 -1.18 0.33
H -1.81 3.05 -0.06
H -0.46 -2.96 2.05
H 0.67 -0.90 2.36
H -1.24 -0.69 -2.12
H 0.84 1.05 -1.91
O 1.51 0.76 0.53
O -0.28 -0.64 -2.19
N 0.54 -2.91 1.93
C 0.97 -1.61 1.60
O -2.21 0.86 -1.31
C 0.76 0.02 -0.08

## OB(O)/C=C(/c1ccc(F)cc1)C1CC1, C11H12BFO2

Rotational constants (GHz): 1.162, 0.307, 0.257

27
OB(O)/C=C(/c1ccc(F)cc1)C1CC1
H 0.34 -2.31 -0.52
C 0.97 0.33 1.93
H 0.73 2.27 0.14
C -0.35 -1.99 -1.30
B 0.42 2.34 -2.08
C 0.22 -1.17 -2.42
F -0.11 -1.21 5.00
C -0.06 0.42 -0.35
C -0.66 -0.52 -1.36
H -0.19 -1.32 -3.41
H 0.85 3.98 -3.00
O 0.87 3.62 -2.11
H -1.66 -0.28 -1.68
C 0.39 1.65 -0.68
C -0.06 -0.04 1.06
H 1.27 -0.94 -2.38
H 1.75 0.22 3.94
H -1.89 -1.14 0.90
H -1.93 -1.82 3.28
C -0.10 -0.83 3.72
C 0.96 -0.06 3.26
H 1.80 0.92 1.56
H -0.23 0.86 -3.15
H -1.14 -2.69 -1.53
C -1.13 -1.22 2.89
C -1.09 -0.83 1.56
O 0.02 1.77 -3.26

## COC(=O)[C@H]1c2ncncc2[C@H]2CNCC[C@H]12, C12H15N3O2

Rotational constants (GHz): 0.574, 0.451, 0.269

32
COC(=O)[C@H]1c2ncncc2[C@H]2CNCC[C@H]12
C -1.06 -1.03 -0.56
C -1.82 0.03 0.18
N -3.54 1.44 1.00
H -0.62 -2.74 -3.32
H 3.34 2.07 3.56
C 2.96 2.25 2.56
C 1.37 -1.51 -0.94
C -2.63 1.97 1.80
C 0.37 -0.47 -0.47
O 2.04 1.18 2.31
H 1.13 -1.05 -3.01
H -1.10 -1.96 0.02
C -1.38 -1.38 -2.00
H -2.38 -1.81 -2.10
C -3.13 0.45 0.18
O 1.79 1.99 0.23
H -3.89 0.02 -0.47
H 1.62 -2.72 -2.71
H 2.45 3.20 2.51
C 0.45 0.12 0.93
N -0.40 -2.40 -2.40
H 2.39 -1.11 -0.94
N -1.33 1.64 1.89
H 3.76 2.23 1.83
H 1.34 -2.39 -0.28
H 0.43 0.38 -1.16
H 0.61 -0.65 1.69
C 1.49 1.20 1.09
H -2.97 2.76 2.46
C -0.96 0.68 1.07
H -1.33 -0.47 -2.62
C 0.98 -1.92 -2.36

## COC(=O)[C@H]1c2ncncc2[C@H]2CNCC[C@@H]12, C12H15N3O2

Rotational constants (GHz): 0.642, 0.446, 0.300

32
COC(=O)[C@H]1c2ncncc2[C@H]2CNCC[C@@H]12
H -1.51 0.47 -4.97
H -1.14 1.14 3.58
O -0.72 -0.05 -3.20
C 0.14 0.29 -2.22
H -1.94 -0.68 -0.26
H -0.71 -2.16 1.14
N 2.59 -0.80 -0.80
C -0.42 -1.11 1.25
H 0.19 0.97 -4.75
H -1.51 1.67 -0.53
N 3.41 -1.08 1.44
C -0.94 -0.34 0.01
O 0.80 1.29 -2.24
C -0.97 -0.61 2.57
C 2.15 -1.14 1.90
H -2.66 1.16 1.62
H -1.59 2.56 1.79
C 3.55 -0.93 0.12
N -0.83 0.83 2.67
H 4.57 -0.90 -0.24
C -1.61 1.49 1.62
H -0.17 -1.68 -1.51
H 0.05 1.56 0.28
C 0.09 -0.71 -1.09
H -0.43 -1.08 3.40
H -2.02 -0.93 2.64
C 1.36 -0.83 -0.30
C -0.97 1.17 0.28
C -0.78 0.88 -4.28
H -1.09 1.86 -3.92
C 1.07 -1.03 1.05
H 2.03 -1.28 2.97

## COC(=O)[C@H]1c2ncncc2[C@@H]2CNCC[C@H]21, C12H15N3O2

Rotational constants (GHz): 0.571, 0.480, 0.291

32
COC(=O)[C@H]1c2ncncc2[C@@H]2CNCC[C@H]21
N 2.60 -0.71 1.42
H 3.29 0.59 -0.05
H 2.35 1.91 -2.42
C -0.64 1.63 -3.65
C 1.32 1.60 -2.48
H -1.18 1.95 -4.53
C 0.71 0.84 -1.50
H 3.55 -0.98 1.66
H -2.81 0.90 2.84
H 1.82 -2.14 2.70
H 1.90 -2.68 1.02
H -1.82 -1.13 -0.92
C 1.15 0.30 -0.18
C -0.63 0.51 -1.71
C 2.56 -0.21 0.05
C 0.24 -1.39 1.43
C -3.51 0.50 2.12
C 0.16 -0.86 0.02
H -4.17 -0.23 2.59
N -1.33 0.89 -2.77
C -1.17 -0.33 -0.58
H 0.48 -1.66 -0.66
C -1.90 0.51 0.43
N 0.64 1.99 -3.57
H -0.43 -2.24 1.59
H -0.03 -0.61 2.15
H 0.95 1.06 0.59
O -1.67 1.67 0.67
H -4.09 1.31 1.69
H 2.80 -0.98 -0.70
C 1.69 -1.82 1.67
O -2.82 -0.22 1.09